Computed bond strengths (gas phase, 298.15 K, some bonds left out, from a machine-learned potential, ±0.5 kcal/mol):

O=C1OC(O)CC1O

| bond | radicals formed | bond dissociation enthalpy (kcal/mol) |
| --- | --- | --- |
| O-H | [O]C1CC(O)OC1=O + [H] | 107.9 |
| O-H | [O]C1CC(O)C(=O)O1 + [H] | 107.4 |
| C-H | O=C1OC(O)[CH]C1O + [H] | 103.1 |
| C-O | O=C1O[CH]CC1O + [OH] | 101.2 |
| C-H | O=C1O[C](O)CC1O + [H] | 98.1 |
| C-O | O=C1[CH]CC(O)O1 + [OH] | 89.6 |
| C-H | O=C1OC(O)C[C]1O + [H] | 85.0 |

C1CCC2SC2CC1

| bond | radicals formed | bond dissociation enthalpy (kcal/mol) |
| --- | --- | --- |
| C-H | [CH]1CCC2SC2CC1 + [H] | 98.7 |
| C-H | [CH]1CCCC2SC2C1 + [H] | 98.2 |
| C-H | C1CC[C]2SC2CC1 + [H] | 97.9 |

N#CCC=NCC(=O)O

| bond | radicals formed | bond dissociation enthalpy (kcal/mol) |
| --- | --- | --- |
| O-H | N#CCC=NCC([O])=O + [H] | 110.6 |
| C-O | N#CCC=NC[C]=O + [OH] | 109.1 |
| C-C | [C]#N + [CH2]C=NCC(=O)O | 106.3 |
| C-H | N#CC[C]=NCC(=O)O + [H] | 99.1 |
| C-H | N#C[CH]C=NCC(=O)O + [H] | 85.9 |
| C-H | N#CCC=N[CH]C(=O)O + [H] | 85.1 |
| C-C | [CH2]C#N + [CH]=NCC(=O)O | 82.5 |
| C-C | [CH2]N=CCC#N + O=[C]O | 78.5 |
| C-N | [N]=CCC#N + [CH2]C(=O)O | 70.8 |

COCc1cnco1

| bond | radicals formed | bond dissociation enthalpy (kcal/mol) |
| --- | --- | --- |
| C-H | COCc1[c]nco1 + [H] | 119.0 |
| C-H | COCc1cn[c]o1 + [H] | 118.8 |
| C-C | [CH2]OC + [c]1cnco1 | 108.8 |
| C-H | [CH2]OCc1cnco1 + [H] | 96.7 |
| C-O | [CH3] + [O]Cc1cnco1 | 85.1 |
| C-H | CO[CH]c1cnco1 + [H] | 84.1 |
| C-O | C[O] + [CH2]c1cnco1 | 69.8 |